# Geometry, calculated (gas phase, Å, at the energy minimum)

33
C14H16O3
H -0.3246 2.9779 0.4651
H 3.4482 -0.1238 -0.2793
H 1.3187 -2.3327 -2.8423
H -1.6976 -0.2150 3.4912
O 0.6162 -2.4609 0.1663
H -2.3925 -1.9553 1.3427
H 2.4142 -2.1200 -1.4689
H -1.1346 -1.5412 -2.4653
O -3.4017 0.7005 1.0366
C 1.4956 -1.7605 -1.9287
H 1.5168 2.8482 2.1212
C -1.8415 -1.1130 0.9079
C 1.5348 2.2262 1.2370
C 2.6221 0.5577 -0.1216
H 3.4017 1.2892 1.7356
C -1.9485 -1.1868 -0.5877
C -0.9608 -1.6139 -1.3996
O -3.1102 -0.7850 -1.1324
C 2.5954 1.3517 1.0184
C -1.7965 0.6138 2.7899
C 1.5924 0.6217 -1.0619
H -0.7874 0.9577 2.5567
H 2.5211 -0.1099 -2.8490
H 0.7743 0.0187 -2.9300
H -0.2767 1.5522 -1.5472
C 0.5327 1.4980 -0.8304
C 0.5028 2.2988 0.3080
H -3.5654 -0.2264 -0.4753
H -0.8085 -1.2441 1.2145
C 1.6025 -0.2656 -2.2808
C 0.3727 -2.0120 -0.9440
C -2.4385 0.1352 1.5245
H -2.3773 1.4187 3.2287
SMILES: CC(=O)C/C(O)=C\C(=O)CCc1ccccc1

20
C7H9ClO3
C -0.6637 1.1202 3.0067
H -0.3727 0.5414 3.8845
Cl 1.7348 -0.5102 -3.8615
O 1.0719 2.2003 1.7746
C -0.0148 -0.5272 -3.5607
O -1.1380 -0.9160 0.5797
C 0.4939 1.1764 2.0516
H 1.4831 -0.0221 -1.2531
H -0.9474 2.1240 3.3055
C 0.4861 -0.3662 -1.0415
C 0.0737 -0.4932 0.2518
C 0.9375 -0.1471 1.4205
H -0.4201 0.4159 -3.9200
H -0.4519 -1.3408 -4.1296
H -1.6096 -1.0868 -0.2799
H -1.5016 0.6006 2.5443
H 0.8588 -0.9505 2.1539
O -1.5726 -1.0917 -1.9138
H 1.9672 -0.0318 1.0958
C -0.4145 -0.6953 -2.1088
SMILES: CC(=O)C/C(O)=C/C(=O)CCl

30
C11H16O3
C 1.4826 0.4195 -2.0844
H 1.4758 4.4977 -3.1780
H 0.8382 -0.0955 -2.7982
H 0.5033 -3.0069 3.3110
C 0.7736 0.4408 -0.7509
O -0.5703 0.2305 1.7109
H -1.7666 -4.0657 3.1671
C -1.7706 -2.9912 3.3433
C -0.2939 -0.8645 1.0135
H -0.2174 0.9887 1.1786
H -2.2739 -2.7853 4.2841
C 0.5928 4.0852 -2.6890
O -0.4637 2.0340 -3.2823
H -0.4839 -2.9698 1.0229
C -0.3684 -2.3832 3.1291
H -2.6160 -1.2328 2.3547
H 0.5533 -1.7334 -0.7157
C 0.3579 -0.8164 -0.1824
C 1.7975 1.8188 -2.5711
O 0.5688 1.5225 -0.1789
C 0.5321 2.5967 -2.8835
H -2.9308 -2.7063 1.4078
H 2.3803 1.7745 -3.4948
H 2.3891 -0.1802 -1.9800
H -0.2631 -1.4384 3.6581
H 0.6875 4.2852 -1.6211
C -0.7569 -2.1228 1.6503
C -2.2405 -2.2196 2.0922
H -0.3069 4.5532 -3.0750
H 2.3900 2.3647 -1.8385
SMILES: CC(=O)CCC(=O)/C=C(\O)C1CCC1

24
C8H12O4
C -0.6104 -2.2942 0.8405
C 0.2271 -1.2489 1.0523
H 0.7604 -1.1755 1.9869
H 1.4582 1.5801 -1.7200
C 0.4038 -0.2326 0.0390
O -0.7776 2.6630 0.2653
C -0.0608 2.6938 -0.7101
H -1.2656 -4.6653 0.4617
H -1.9076 -3.2142 2.2301
H -1.0487 -1.6951 -0.8686
H -1.3042 4.0645 -1.7783
H -0.6685 2.7089 -2.7384
C 1.2800 1.9856 -0.7246
H 2.3614 0.4819 0.3912
H 0.3994 4.0393 -2.3171
H 2.0463 2.7447 -0.5472
O -1.2929 -2.4606 -0.2873
C -0.8952 -3.3703 1.8425
C 1.3549 0.9023 0.3295
O -0.1843 -0.2893 -1.0490
C -0.4370 3.4381 -1.9608
H 1.1148 1.3035 1.3142
O -0.7594 -4.6570 1.2784
H -0.1944 -3.3027 2.6697
SMILES: CC(=O)CCC(=O)/C=C(\O)CO